# Calculated enthalpies of isomers (gas phase, 298.15 K)

## C17H29ClN4O2 (±0.3 kcal/mol)

isomer: enthalpy above the lowest of these (kcal/mol)
- C=C(Cl)[C@H]1CN(/C=N/O)CC[C@@H]1NC(=O)N(C)[C@H]1CCC[C@@H](C)C1: 0.0
- C=C(Cl)[C@H]1CN(/C=N/O)CC[C@H]1NC(=O)N(C)[C@H]1CCC[C@H](C)C1: 4.1
- C=C(Cl)[C@H]1CN(/C=N\O)CC[C@H]1NC(=O)N(C)[C@H]1CCC[C@@H](C)C1: 8.4
- C=C(Cl)[C@H]1CN(/C=N\O)CC[C@H]1NC(=O)N(C)[C@H]1CCC[C@H](C)C1: 8.8

## C9H17BrN2O2 (±0.6 kcal/mol)

- CC(=O)N[C@H]1NCCC[C@H]1[C@H](Br)CO: 0.0
- CC(=O)[C@H]1C[C@H](Br)CCN[C@H](NO)C1: 53.1

## C7H9ClFN (±0.2 kcal/mol)

- N#C[C@H]1C[C@H](Cl)CC[C@@H]1F: 0.0
- N#C[C@H]1C[C@H](Cl)CC[C@H]1F: 0.8
- N#C[C@H]1C[C@@H](Cl)CC[C@@H]1F: 1.2
- N#C[C@H]1C[C@@H](Cl)CC[C@H]1F: 1.2

## C16H23N3O (±0.3 kcal/mol)

- Cc1cc(C(=O)N[C@H]2CC[C@@H]3CCCC[C@H]3C2)cnn1: 0.0
- Cc1cc(C(=O)N[C@H]2CC[C@@H]3CCCC[C@@H]3C2)cnn1: 3.0
- Cc1cc(C(=O)N[C@H]2CC[C@H]3CCCC[C@@H]3C2)cnn1: 6.4
- Cc1cc(C(=O)N[C@H]2CC[C@H]3CCCC[C@H]3C2)cnn1: 8.9

## C9H11NOS (±0.2 kcal/mol)

- C=C[C@H](c1ccncc1)[S@@](C)=O: 0.0
- C=C[C@H](c1ccncc1)[S@](C)=O: 0.0

## C14H25NO (±0.3 kcal/mol)

- CC[C@H]1CC[C@H]2CCCC[C@@H]2[C@@H](/C=N/O)C1: 0.0
- CC[C@H]1CC[C@H]2CCCC[C@@H]2[C@H](/C=N\O)C1: 1.8
- CC[C@H]1CC[C@H]2CCCC[C@H]2[C@H](/C=N\O)C1: 2.5
- CC[C@H]1CC[C@H]2CCCC[C@H]2[C@@H](/C=N\O)C1: 6.7

## C6H14N2O2 (±0.5 kcal/mol)

- CC(C)[C@H](N)C(=O)NCO: 0.0
- CCCOC(=O)[C@H](N)CN: 8.8
- CC[C@H](N)C(=O)OCCN: 9.5
- CC[C@H](N)C(=O)NCOC: 12.8
- C[C@H](N)C(=O)OCN(C)C: 16.4
- CCOC(=O)[C@H](N)N(C)C: 18.9

## C15H15N5O2 (±0.9 kcal/mol)

- CNc1c(Cc2cc3cccnc3cn2)ncn1C(=O)OC: 0.0
- CC(=O)Nc1cccc(C)c1[C@H](O)c1cnnc2[nH]ncc12: 18.3
- CC(=O)Nc1ccccc1CC(=O)N1CCc2nnncc21: 21.4
- CC(=O)C[C@H](C)n1cnnc1/C=N/c1ccnc2ccoc12: 31.1
- COc1c(CNc2ccc[nH]2)cccc1/N=N/c1ccno1: 90.3
- C#C[C@H](OC)c1cc(C(=O)CC)c(/C=N/c2cnnnc2)[nH]1: 107.4
- O/N=C/[C@H]1CCCc2ccccc2[C@H]1OC#Cn1ncnn1: 132.5